Geometry and vibrations of Cc1ccc(/C=N/O)cc1Cc1ccns1, C12H12N2OS (computed, gas phase, Å, at the energy minimum)

Frequencies (harmonic, cm-1): 24, 28, 61, 71, 114, 126, 148, 178, 220, 228, 268, 320, 348, 367, 378, 408, 454, 480, 508, 558, 576, 600, 622, 642, 725, 759, 770, 784, 815, 831, 839, 846, 921, 927, 944, 960, 974, 983, 998, 1022, 1056, 1060, 1130, 1142, 1177, 1207, 1237, 1263, 1268, 1291, 1314, 1324, 1331, 1362, 1418, 1448, 1454, 1458, 1482, 1495, 1502, 1541, 1562, 1616, 1662, 1682, 3034, 3043, 3084, 3096, 3120, 3129, 3173, 3186, 3189, 3201, 3227, 3842
Zero-point energy: 572.0 kJ/mol
Entropy at 298.15 K (vibrations below 60 cm^-1 counted as 60): 514.4 J/(mol K)
Rotational constants (GHz): 0.854, 0.240, 0.207

28
C12H12N2OS
C 1.93 0.52 1.24
H 1.83 3.04 0.65
C -2.37 1.15 -0.11
H 1.75 -3.49 1.88
H 2.50 -1.24 2.34
H -4.23 1.99 0.76
H 0.17 1.41 -2.34
C 1.16 -1.71 0.73
H -0.68 -0.12 -2.41
O 0.65 -5.27 0.84
H 0.10 -5.79 0.24
H 2.52 1.18 1.85
C -3.51 1.98 -0.05
C 1.19 1.05 0.19
C 1.22 2.52 -0.09
C -1.66 1.38 -1.26
C 0.42 -1.18 -0.33
C 1.16 -3.14 1.04
S -2.48 2.59 -2.14
H -0.17 -1.85 -0.95
H 0.22 2.95 -0.07
C 0.43 0.18 -0.61
N -3.70 2.80 -1.07
H -2.08 0.44 0.65
N 0.48 -3.97 0.34
C -0.41 0.71 -1.75
C 1.92 -0.85 1.51
H 1.64 2.73 -1.08